Isomers (computed, isolated molecules, 298.15 K)

C12H10O4 (±0.7 kcal/mol)

isomer: ΔH relative to the lowest isomer listed (kcal/mol)
- O=C1OC[C@@H](c2ccco2)[C@@H]1c1ccco1: 0.0
- C#Cc1cccc(C(=O)OCC(=O)OC)c1: 5.1
- C#CCOC(=O)c1cccc(C(=O)OC)c1: 6.6
- O=C(Cc1ccco1)C(=O)Cc1ccco1: 13.9
- O=C(/C=C\[C@@H](O)c1ccco1)c1ccco1: 24.0

C11H15F3N2OSi (±0.8 kcal/mol)

- C[Si](C)(C)NC(=O)Nc1ccc(C(F)(F)F)cc1: 0.0
- C=Cn1c(/C=N\O[Si](C)(C)C)ccc1C(F)(F)F: 74.7

C10H13NO3 (±0.2 kcal/mol)

- C=C(C)[C@@H]1C(=O)NC(=O)[C@H]1CC(C)=O: 0.0
- C=C(C)[C@@H]1C(=O)NC(=O)[C@@H]1CC(C)=O: 0.8

C8H9FO2 (±0.2 kcal/mol)

- CC#CCC(=O)/C=C(\O)CF: 0.0
- CC#CCC(=O)/C=C(/O)CF: 6.9

C5H6FN (±0.17 kcal/mol)

- C=C/C=C/C=N/F: 0.0
- C=C/C=C/C=N\F: 0.2
- C=C/C=C\C=N\F: 1.7
- C=C/C=C\C=N/F: 2.1

C6H10O4 (±0.2 kcal/mol)

- COCCO/C=C/C(=O)O: 0.0
- COCCO/C=C\C(=O)O: 3.1

C10H16N6O (±0.3 kcal/mol)

- O=C(N[C@@]12CCCC[C@@H]1CNC2)n1cnnn1: 0.0
- O=C(N[C@@]12CCCC[C@H]1CNC2)n1cnnn1: 0.8

C12H16N2O2 (±0.3 kcal/mol)

- CO/C(CC(N)=O)=N/Cc1ccc(C)cc1: 0.0
- CO/C(CC(N)=O)=N\Cc1ccc(C)cc1: 3.3